# Bond dissociation enthalpy by substituent, calculated (isolated molecules, 298.15 K, from a machine-learned potential, ±0.02 eV)

{"substituent": "oxiranyl", "molecule": "O=CN(CCO)CC1CO1", "product": "O=[C]N(CCO)CC1CO1 + [H]", "bond_dissociation_enthalpy_ev": 4.059}
{"substituent": "2-oxopropyl", "molecule": "CC(=O)CCN(C=O)CCO", "product": "CC(=O)CCN([C]=O)CCO + [H]", "bond_dissociation_enthalpy_ev": 4.079}
{"substituent": "acetoxy", "molecule": "CC(=O)OCN(C=O)CCO", "product": "CC(=O)OCN([C]=O)CCO + [H]", "bond_dissociation_enthalpy_ev": 4.108}
{"substituent": "vinyl", "molecule": "C=CCN(C=O)CCO", "product": "C=CCN([C]=O)CCO + [H]", "bond_dissociation_enthalpy_ev": 4.130}
{"substituent": "H", "molecule": "CN(C=O)CCO", "product": "CN([C]=O)CCO + [H]", "bond_dissociation_enthalpy_ev": 4.132}
{"substituent": "2-thienyl", "molecule": "O=CN(CCO)Cc1cccs1", "product": "O=[C]N(CCO)Cc1cccs1 + [H]", "bond_dissociation_enthalpy_ev": 4.132}